Heats of reaction, calculated (gas phase, 298.15 K, ±3 kJ/mol)

reaction	type	ΔH (kJ/mol)	ΔG (kJ/mol)
CCc1ncc(Cc2ccccc2)cn1 + nitric acid (O[N+](=O)[O-]) ⇌ CCc1ncc(Cc2ccc([N+](=O)[O-])cc2)cn1 + water (O)	nitration of the aromatic ring with nitric acid	-127	-120
CCc1ncc(Cc2ccccc2)cn1 + chlorine (ClCl) ⇌ CC(Cl)c1ncc(Cc2ccccc2)cn1 + hydrogen chloride (Cl)	chlorination of a saturated carbon	-121	-117
NCCOC(=O)c1cccc(C2CC2)c1 + chlorine (ClCl) ⇌ NCCOC(=O)c1cccc(C2CC2Cl)c1 + hydrogen chloride (Cl)	chlorination of a saturated carbon	-113	-111
NCCOC(=O)c1cccc(C2CC2)c1 + nitric acid (O[N+](=O)[O-]) ⇌ NCCOC(=O)c1ccc([N+](=O)[O-])c(C2CC2)c1 + water (O)	nitration of the aromatic ring with nitric acid	-111	-105
C=CCSC=CC(N)=O + 1,3-butadiene (C=CC=C) ⇌ C=CCSC1CC=CCC1C(N)=O	Diels-Alder reaction with 1,3-butadiene	-155	-88
C=CCSC=CC(N)=O + hydrogen ([H][H]) ⇌ CCCSC=CC(N)=O	hydrogenation of the C=C bond	-126	-92
Fc1ccc(N2C=CNC=C2)cc1 + chlorine (ClCl) ⇌ Fc1ccc(N2C=CNC=C2)cc1Cl + hydrogen chloride (Cl)	chlorination of the aromatic ring	-114	-111
Fc1ccc(N2C=CNC=C2)cc1 + hydrogen bromide (Br) ⇌ Fc1ccc(N2C=CNC(Br)C2)cc1	addition of hydrogen bromide to the C=C bond	-81	-33
CS(=O)(=O)c1nc(C(F)(F)F)co1 + nitric acid (O[N+](=O)[O-]) ⇌ CS(=O)(=O)c1nc(C(F)(F)F)c([N+](=O)[O-])o1 + water (O)	nitration of the aromatic ring with nitric acid	-58	-52
CS(=O)(=O)c1nc(C(F)(F)F)co1 + methane (C) ⇌ Cc1coc(S(C)(=O)=O)n1 + fluoroform (FC(F)F)	exchange of groups with methane	-1	-9
CC(=O)OCSCBr + hydrogen chloride (Cl) ⇌ CC(=O)OCSCCl + hydrogen bromide (Br)	exchange of bromine for chlorine	10	9
CC(=O)OCSCBr + hydrogen peroxide (OO) ⇌ CC(=O)OCS(=O)CBr + water (O)	oxidation of the sulfur atom with hydrogen peroxide	-197	-189